Geometry and vibrations (computed, gas phase, Å, at the energy minimum)

**CP(C)(=O)/C=C\CCl, C5H10ClOP**

18
CP(C)(=O)/C=C\CCl
C -0.8550 -0.5670 -2.1108
P 0.1388 -0.5668 -0.6096
C -0.1954 -2.1579 0.1632
O 1.5738 -0.3055 -0.8416
C -0.7026 0.6111 0.4544
C -0.1348 1.5856 1.1746
C 1.3207 1.9025 1.2387
Cl 1.8573 1.7805 2.9482
H -1.9050 -0.7634 -1.8977
H -0.4708 -1.3367 -2.7788
H -0.7580 0.4012 -2.5979
H -1.2609 -2.3042 0.3359
H 0.3340 -2.1993 1.1132
H 0.1800 -2.9475 -0.4860
H -1.7812 0.4991 0.5156
H -0.7695 2.2156 1.7888
H 1.5067 2.9311 0.9410
H 1.9219 1.2218 0.6486

Vibrational wavenumbers, cm⁻¹: 25, 55, 140, 182, 184, 213, 220, 266, 285, 335, 352, 463, 557, 670, 705, 727, 745, 784, 857, 876, 923, 940, 956, 1013, 1039, 1177, 1244, 1265, 1301, 1325, 1337, 1407, 1454, 1460, 1466, 1476, 1502, 1671, 3044, 3045, 3094, 3130, 3136, 3140, 3145, 3146, 3154, 3185
Zero-point energy: 376 kJ/mol
Entropy at 298.15 K (vibrations below 60 cm^-1 counted as 60): 420.6 J/(mol K)
Rotational constants (GHz): 2.928, 0.674, 0.658

**CP(C)/C=C/CS(C)(=O)=O, C6H13O2PS**

23
CP(C)/C=C/CS(C)(=O)=O
C -0.7329 -2.2982 1.4906
P -1.2807 -1.8793 -0.2058
C -0.5185 -3.2655 -1.1424
C -0.1158 -0.5655 -0.6411
C 0.6042 0.1784 0.2066
C 1.4390 1.3361 -0.2309
S 0.8399 2.8872 0.4206
C -0.7656 3.0573 -0.2948
O 1.6749 3.9294 -0.1007
O 0.6818 2.7315 1.8382
H -1.2385 -3.2141 1.7946
H 0.3457 -2.4485 1.5483
H -1.0259 -1.5122 2.1849
H -1.0764 -4.1786 -0.9390
H 0.5273 -3.4134 -0.8732
H -0.5882 -3.0623 -2.2102
H -0.0783 -0.3223 -1.7012
H 0.5852 -0.0122 1.2726
H 1.4851 1.4365 -1.3145
H 2.4553 1.2912 0.1649
H -1.1675 3.9817 0.1128
H -0.6680 3.1314 -1.3744
H -1.3819 2.2113 -0.0060

Vibrational wavenumbers, cm⁻¹: 34, 53, 58, 114, 158, 196, 204, 218, 227, 240, 262, 296, 326, 345, 366, 461, 477, 521, 679, 692, 727, 744, 779, 823, 837, 891, 920, 925, 968, 970, 986, 999, 1079, 1152, 1177, 1262, 1292, 1314, 1328, 1334, 1351, 1378, 1446, 1461, 1464, 1468, 1468, 1478, 1483, 1660, 3030, 3032, 3056, 3063, 3113, 3121, 3122, 3124, 3128, 3130, 3169, 3178, 3178
Zero-point energy: 488 kJ/mol
Entropy at 298.15 K (vibrations below 60 cm^-1 counted as 60): 474.9 J/(mol K)
Rotational constants (GHz): 2.415, 0.394, 0.383

**CP(C)/C=C\CS(C)(=O)=O, C6H13O2PS**

23
CP(C)/C=C\CS(C)(=O)=O
C -0.6695 -1.1941 2.8909
P -0.8643 -0.3724 1.2594
C -1.9817 -1.5935 0.4595
C 0.6975 -0.9096 0.4951
C 1.5905 -0.0968 -0.0838
C 1.4522 1.3860 -0.1963
S 1.1894 1.9096 -1.8812
C -0.3995 1.2462 -2.2759
O 1.0883 3.3392 -1.8791
O 2.1648 1.2582 -2.7074
H -1.6095 -1.1267 3.4378
H -0.3942 -2.2444 2.7859
H 0.0973 -0.6801 3.4676
H -2.1191 -1.3376 -0.5902
H -1.5896 -2.6090 0.5300
H -2.9558 -1.5559 0.9464
H 0.9169 -1.9751 0.5078
H 2.4828 -0.5157 -0.5336
H 2.3746 1.9009 0.0770
H 0.6284 1.7838 0.3932
H -0.6088 1.5769 -3.2905
H -1.1346 1.6482 -1.5833
H -0.3560 0.1619 -2.2292

Vibrational wavenumbers, cm⁻¹: 29, 42, 58, 117, 158, 197, 199, 216, 217, 228, 269, 305, 318, 374, 428, 473, 510, 530, 675, 689, 726, 730, 748, 815, 833, 892, 908, 934, 969, 973, 985, 1010, 1036, 1153, 1187, 1249, 1269, 1317, 1331, 1350, 1373, 1392, 1446, 1460, 1463, 1466, 1468, 1477, 1481, 1657, 3026, 3029, 3060, 3063, 3107, 3115, 3116, 3127, 3132, 3133, 3167, 3171, 3174
Zero-point energy: 488 kJ/mol
Entropy at 298.15 K (vibrations below 60 cm^-1 counted as 60): 472.7 J/(mol K)
Rotational constants (GHz): 2.108, 0.474, 0.453

**CP(C)/C=C/Cc1ccccc1, C11H15P**

27
CP(C)/C=C/Cc1ccccc1
C -0.5934 3.4658 -0.0008
P 0.9088 2.7567 -0.7917
C 2.0218 2.7873 0.6728
C 0.4430 1.0057 -0.7573
C 0.5273 0.2352 -1.8453
C 0.1676 -1.2254 -1.9240
C -0.3084 -1.8139 -0.6267
C 0.6036 -2.3297 0.2931
C 0.1747 -2.8322 1.5161
C -1.1785 -2.8232 1.8366
C -2.0969 -2.3128 0.9258
C -1.6623 -1.8109 -0.2962
H -0.4237 4.5201 0.2174
H -1.4325 3.3915 -0.6904
H -0.8472 2.9479 0.9254
H 2.2567 3.8215 0.9245
H 2.9528 2.2767 0.4324
H 1.5652 2.3069 1.5395
H 0.0872 0.5757 0.1773
H 0.8847 0.6790 -2.7699
H -0.5998 -1.3506 -2.6925
H 1.0419 -1.7759 -2.2812
H 1.6581 -2.3330 0.0477
H 0.8953 -3.2311 2.2162
H -1.5154 -3.2140 2.7861
H -3.1507 -2.3061 1.1665
H -2.3800 -1.4115 -1.0013

Vibrational wavenumbers, cm⁻¹: 25, 31, 50, 78, 146, 181, 198, 205, 242, 254, 306, 330, 336, 410, 429, 502, 616, 629, 689, 711, 722, 743, 767, 780, 830, 856, 859, 889, 926, 944, 952, 967, 987, 991, 1005, 1009, 1021, 1051, 1100, 1172, 1198, 1202, 1224, 1233, 1313, 1322, 1331, 1334, 1362, 1367, 1466, 1468, 1476, 1479, 1481, 1488, 1535, 1634, 1655, 1670, 3024, 3025, 3026, 3061, 3108, 3111, 3112, 3128, 3128, 3136, 3171, 3172, 3186, 3195, 3207
Zero-point energy: 598 kJ/mol
Entropy at 298.15 K (vibrations below 60 cm^-1 counted as 60): 477.7 J/(mol K)
Rotational constants (GHz): 1.398, 0.396, 0.380

**CP(C)C/C=C\C1CC1, C8H15P**

24
CP(C)C/C=C\C1CC1
C -0.6143 -2.4695 -1.9918
P 0.9601 -1.5648 -1.7070
C 0.3735 0.1387 -2.0565
C 1.0042 -1.5337 0.1540
C -0.2642 -1.1432 0.8382
C -0.5732 0.0750 1.2999
C 0.2789 1.2750 1.2518
C 0.1546 2.2953 2.3571
C -0.3764 2.6117 0.9934
H -0.5206 -3.4936 -1.6310
H -1.4624 -1.9922 -1.5006
H -0.8050 -2.5096 -3.0636
H 0.1253 0.2080 -3.1155
H -0.5037 0.4010 -1.4637
H 1.1690 0.8548 -1.8522
H 1.3033 -2.5388 0.4582
H 1.8294 -0.8725 0.4223
H -1.0097 -1.9220 0.9454
H -1.5450 0.2152 1.7639
H 1.2661 1.1512 0.8316
H -0.5584 2.0835 3.1400
H 1.0543 2.7945 2.6819
H -1.4476 2.6119 0.8564
H 0.1619 3.3243 0.3879

Vibrational wavenumbers, cm⁻¹: 43, 55, 76, 151, 173, 214, 219, 252, 260, 287, 322, 374, 521, 558, 655, 707, 724, 772, 778, 782, 830, 834, 864, 907, 919, 929, 966, 967, 992, 1016, 1051, 1076, 1128, 1143, 1204, 1214, 1230, 1236, 1289, 1312, 1327, 1349, 1454, 1464, 1468, 1471, 1474, 1479, 1483, 1512, 1701, 3026, 3029, 3043, 3092, 3116, 3117, 3121, 3122, 3132, 3143, 3148, 3165, 3185, 3230, 3244
Zero-point energy: 551 kJ/mol
Entropy at 298.15 K (vibrations below 60 cm^-1 counted as 60): 437.7 J/(mol K)
Rotational constants (GHz): 2.712, 0.699, 0.641

**CP(C)C/C=C/CCO, C7H15OP**

24
CP(C)C/C=C/CCO
C -0.8040 -1.4336 -1.4291
P -0.2074 0.1365 -2.1724
C -1.6498 0.5069 -3.2474
C -0.6040 1.2893 -0.7756
C 0.4070 1.1829 0.3191
C 0.1693 0.6474 1.5199
C 1.2040 0.4638 2.5859
C 1.6304 -0.9973 2.6808
O 2.2878 -1.4321 1.5049
H -1.8245 -1.3392 -1.0524
H -0.7740 -2.2212 -2.1813
H -0.1520 -1.7329 -0.6093
H -2.5908 0.4558 -2.6965
H -1.6827 -0.2090 -4.0681
H -1.5425 1.5026 -3.6761
H -0.6035 2.2986 -1.1946
H -1.6087 1.0797 -0.3987
H 1.4048 1.5507 0.0974
H -0.8270 0.2690 1.7350
H 2.0831 1.0710 2.3661
H 0.8093 0.7784 3.5544
H 0.7562 -1.6243 2.8889
H 2.3413 -1.1333 3.4932
H 1.7777 -1.1100 0.7557

Vibrational wavenumbers, cm⁻¹: 29, 53, 73, 96, 165, 181, 197, 204, 242, 268, 292, 336, 350, 387, 465, 524, 674, 716, 729, 793, 820, 836, 869, 903, 922, 933, 964, 988, 1007, 1080, 1095, 1112, 1176, 1209, 1221, 1240, 1316, 1326, 1330, 1338, 1370, 1374, 1430, 1457, 1464, 1469, 1476, 1479, 1481, 1522, 1713, 2999, 3017, 3021, 3023, 3038, 3075, 3092, 3105, 3110, 3110, 3125, 3126, 3126, 3138, 3793
Zero-point energy: 548 kJ/mol
Entropy at 298.15 K (vibrations below 60 cm^-1 counted as 60): 457.4 J/(mol K)
Rotational constants (GHz): 2.649, 0.609, 0.542